# Computed bonds broken and formed (gas phase, 298.15 K, bond dissociation enthalpies in kcal/mol, ±0.6 kcal/mol)

CC(=O)CC(O)(O)COc1ccccc1 + O → OOc1ccccc1 + CC(=O)CC(C)(O)O: ΔH 60.1 kcal/mol
  broken: O-C in CC(=O)CC(O)(O)COc1ccccc1 67.6, O-H in O 118.6
  formed: O-O in OOc1ccccc1 22.7, C-H in CC(=O)CC(C)(O)O 103.4

CC(=O)NC1(O)CS1 + O → CC(=O)NO + OC1CS1: ΔH 48.6 kcal/mol
  broken: N-C in CC(=O)NC1(O)CS1 99.2, O-H in O 118.6
  formed: N-O in CC(=O)NO 70.3, C-H in OC1CS1 98.9